Calculated positions (Å) and forces (eV/Å, ±0.009), distorted molecules. Atoms in the order of the SMILES, hydrogens last

# COc1ccc(/C=C\C=N\SC)cc1

Energy above the relaxed shape: 8.543 eV

27
positions, forces
C 2.099 -2.448 -3.624 -7.044 -3.915 12.744
O 1.411 -1.410 -3.926 -1.952 6.799 0.384
C 0.759 -0.697 -2.870 0.323 -3.487 0.572
C 0.476 -1.247 -1.631 -3.480 8.467 -2.298
C -0.438 -0.485 -0.768 1.323 -3.229 2.684
C -0.925 0.783 -0.889 1.961 -2.137 -7.212
C -1.820 1.476 -0.068 -4.538 1.637 -14.385
C -1.498 1.565 1.060 -1.767 2.805 18.131
C -0.615 0.957 2.006 1.789 -1.543 -0.434
N -0.740 0.899 3.345 -5.032 2.850 -6.998
S 0.453 0.533 4.154 5.466 -3.124 3.284
C -0.193 0.599 5.807 10.571 8.533 -1.758
C -0.566 1.189 -2.300 -3.408 4.092 4.823
C 0.163 0.504 -3.121 2.732 -0.156 -4.055
H 2.598 -2.705 -2.579 -0.305 2.061 -1.667
H 1.197 -3.316 -3.328 2.037 1.125 -1.071
H 2.599 -2.844 -4.250 6.411 -4.290 -8.697
H 0.750 -2.089 -1.343 2.407 -7.319 2.515
H -0.650 -1.088 0.181 0.037 0.962 -1.255
H -2.683 2.166 -0.654 2.326 -2.027 1.922
H -2.235 2.073 1.768 0.533 0.164 -1.063
H 0.187 0.483 1.378 0.397 0.157 1.703
H -0.903 0.075 6.000 -9.021 -5.438 1.959
H -0.116 1.773 5.891 -1.416 -2.408 0.846
H 0.652 0.244 6.419 -0.158 0.123 -0.148
H -0.890 2.228 -2.558 0.266 -1.051 -0.102
H 0.507 0.934 -4.046 -0.459 0.347 -0.422

# C=C(C)[C@@H]1CC[C@@H]1S(C)(=O)=O

Energy above the relaxed shape: 1.392 eV

25
positions, forces
C -1.510 -0.119 -1.730 0.895 3.509 -2.232
C -1.440 -0.385 -0.458 2.071 0.500 2.317
C -1.822 -1.701 0.081 -3.460 2.099 -0.492
C -0.755 0.577 0.590 -1.673 -1.569 -1.386
C -0.623 2.059 0.278 3.040 -0.745 0.648
C 0.701 1.975 1.208 -3.938 -1.094 2.843
C 0.701 0.415 1.129 -0.052 1.706 -3.970
S 1.949 0.049 -0.183 1.664 -2.895 3.097
C 1.685 -1.680 -0.580 3.110 -0.514 1.383
O 3.224 0.143 0.541 -1.473 0.210 -1.060
O 1.748 0.687 -1.416 -0.475 1.999 -1.589
H -1.147 0.908 -2.158 -0.718 -2.100 0.914
H -1.899 -0.783 -2.460 -0.382 -0.617 -0.380
H -2.152 -2.343 -0.689 -0.304 -0.898 -0.687
H -1.155 -2.121 0.685 3.415 -1.872 2.013
H -2.638 -1.554 0.806 -0.307 -0.015 -0.403
H -1.344 0.453 1.467 -0.680 0.063 0.920
H -0.253 2.201 -0.744 -0.422 0.204 0.240
H -1.367 2.762 0.593 -0.474 0.088 -0.038
H 1.506 2.484 0.883 2.897 1.555 -0.999
H 0.473 2.239 2.294 0.268 -0.039 -1.463
H 0.937 -0.249 1.911 0.194 -0.442 1.099
H 1.790 -2.275 0.343 -0.262 0.292 -0.256
H 0.754 -1.788 -1.007 -1.911 -0.262 -1.041
H 2.526 -2.046 -1.243 -1.021 0.835 0.522

# C=C(OC(F)(F)F)[C@@H]1CO1

Energy above the relaxed shape: 6.517 eV

15
positions, forces
C -0.108 -0.129 -1.644 1.142 -2.973 4.165
C 0.170 -0.046 -0.133 -2.803 2.639 -6.450
O 0.693 -0.975 0.802 -8.273 23.215 6.873
C 1.041 -1.933 0.479 7.064 -20.555 -14.590
F 2.116 -1.871 -0.603 -1.354 0.566 0.819
F 1.600 -2.707 1.234 1.561 -3.392 4.758
F 0.042 -2.666 -0.270 0.816 0.208 1.009
C -0.225 1.311 0.480 8.905 -2.358 4.033
C -1.461 1.837 0.696 -6.627 -0.868 3.016
O -0.591 2.413 -0.199 -1.527 1.505 -3.710
H -0.543 0.795 -2.138 0.727 -1.324 0.974
H 0.016 -1.222 -2.221 -0.208 3.477 1.644
H 0.695 1.718 1.159 -2.112 -1.640 -0.820
H -1.941 2.325 1.548 1.713 0.995 0.266
H -2.351 1.158 0.541 0.977 0.505 -1.987

# NCC(=O)OC(=O)CC(=O)O

Energy above the relaxed shape: 0.289 eV

18
positions, forces
N 2.968 -0.969 0.357 1.590 1.958 0.749
C 2.013 -0.664 -0.634 -0.085 0.417 -2.206
C 0.954 0.370 -0.314 0.662 -0.045 1.268
O 0.880 0.938 0.756 -0.345 -0.331 -1.371
O 0.164 0.593 -1.415 -0.545 0.418 0.428
C -1.112 1.116 -1.261 -1.116 0.614 -1.131
O -1.656 1.658 -2.204 1.205 -0.889 1.315
C -1.836 0.932 0.062 -0.609 0.567 -0.081
C -1.836 -0.468 0.623 -0.162 2.155 1.646
O -1.149 -1.359 0.273 0.827 -1.794 -0.871
O -2.610 -0.506 1.736 -0.003 -1.170 -0.133
H 2.520 -1.293 1.188 -0.297 -0.240 0.554
H 3.436 -0.060 0.632 -0.595 -1.585 -0.268
H 1.517 -1.571 -0.964 -0.328 -0.111 0.006
H 2.538 -0.300 -1.565 -0.489 -0.255 0.850
H -2.892 1.214 -0.089 0.499 0.001 -0.189
H -1.434 1.660 0.794 -0.105 -0.706 -0.235
H -2.529 -1.427 2.087 -0.104 0.996 -0.328

# CS/C=C/C=C\C=C/CC(=O)O

Energy above the relaxed shape: 0.373 eV

24
positions, forces
C -0.224 0.948 5.796 -0.841 -1.492 -1.438
S 0.395 -0.288 4.586 -0.317 0.574 0.033
C 0.255 0.684 3.119 0.469 -0.600 0.971
C 0.220 0.099 1.914 -0.156 1.613 -1.444
C 0.236 0.962 0.697 -0.047 -2.324 -0.782
C 0.193 0.484 -0.608 -0.278 0.400 2.870
C 0.057 -0.899 -0.968 0.825 -0.871 1.889
C 0.046 -1.321 -2.216 -0.586 -0.939 -2.274
C 0.015 -0.401 -3.416 -0.789 0.560 -0.062
C -0.222 -1.100 -4.727 -0.545 -0.429 -0.567
O -0.292 -2.298 -4.877 0.113 0.725 -0.107
O -0.395 -0.210 -5.766 0.116 -0.808 0.364
H 0.390 1.787 5.731 0.954 1.386 0.179
H -0.171 0.458 6.731 0.112 -0.234 1.023
H -1.254 1.194 5.561 -0.041 0.031 0.043
H 0.373 1.756 3.294 -0.202 -0.235 -0.382
H 0.157 -0.971 1.797 -0.016 -0.044 0.148
H 0.280 2.012 0.869 0.095 0.618 0.045
H 0.205 1.210 -1.372 0.035 0.652 -0.817
H 0.118 -1.686 -0.169 -0.280 1.009 -0.821
H -0.048 -2.387 -2.482 0.185 0.615 0.368
H 0.929 0.149 -3.552 0.657 0.236 0.090
H -0.750 0.407 -3.329 0.372 -0.661 -0.002
H -0.564 -0.735 -6.575 0.163 0.219 0.673

# NC(=O)C(=O)C(=O)C1CCC1

Energy above the relaxed shape: 0.247 eV

20
positions, forces
N -3.357 1.683 0.457 1.396 0.608 -0.605
C -2.353 0.821 0.195 -1.380 -0.384 0.663
O -2.487 -0.377 0.315 0.596 -0.672 -0.268
C -1.007 1.444 -0.126 -0.804 -2.209 -0.381
O -0.764 2.573 0.113 0.592 2.421 0.490
C -0.009 0.521 -0.786 0.860 -0.078 -1.382
O -0.251 0.199 -1.946 0.145 0.158 1.327
C 1.267 0.218 -0.020 -1.664 -0.892 -0.461
C 0.934 -1.002 0.919 1.003 0.163 0.860
C 1.542 -1.949 -0.128 0.967 0.045 -0.084
C 2.211 -0.715 -0.781 0.856 0.429 -1.105
H -4.238 1.377 0.785 -0.482 -0.283 0.212
H -3.088 2.641 0.457 -0.320 0.599 0.099
H 1.594 1.132 0.446 0.336 0.238 0.164
H 1.573 -0.934 1.829 -0.475 -0.139 -0.603
H -0.085 -1.182 1.212 -0.474 0.109 0.094
H 2.237 -2.731 0.248 -0.656 0.454 -0.316
H 0.812 -2.359 -0.819 -0.138 -0.185 0.196
H 3.238 -0.534 -0.446 -0.160 -0.257 0.038
H 2.215 -0.630 -1.901 -0.199 -0.123 1.063